Computed conformers of COC(=O)c1ccon1 (gas phase, atoms numbered as in the SMILES, hydrogens last, from a machine-learned potential, ±0.4 kJ/mol)

| conformer | shape | ΔE (kJ/mol) |
| --- | --- | --- |
| 1 | C1-O2-C3-O4 0°; O2-C3-C5-C6 -180° | 0.00 |
| 2 | C1-O2-C3-O4 0°; O2-C3-C5-C6 -1° | 4.87 |
| 3 | C1-O2-C3-O4 -176°; O2-C3-C5-C6 -166° | 29.90 |